# Electron affinities of radicals, calculated (isolated molecules, 298.15 K, machine-learned potential, ±0.02 eV)

radical                  anion                     electron affinity (eV)
[NH]Cc1nc(-c2ccccc2)cs1  [NH-]Cc1nc(-c2ccccc2)cs1  1.497
[NH]Cc1nc(C(=O)O)cs1     [NH-]Cc1nc(C(=O)O)cs1     1.901
NCc1nc(C([O])=O)cs1      NCc1nc(C(=O)[O-])cs1      3.639
[NH]Cc1nc(C=O)cs1        [NH-]Cc1nc(C=O)cs1        1.716
[NH]Cc1nc(CO)cs1         [NH-]Cc1nc(CO)cs1         1.579
NCc1nc(C[O])cs1          NCc1nc(C[O-])cs1          2.251
[NH]Cc1nc(Cc2ccccc2)cs1  [NH-]Cc1nc(Cc2ccccc2)cs1  1.414
[NH]Cc1nc(Cl)cs1         [NH-]Cc1nc(Cl)cs1         1.649